Tautomers, computed (gas phase, 298.15 K, ±3 kJ/mol)

tautomer A                    tautomer B                    ΔH (A to B) (kJ/mol)  ΔG (A to B) (kJ/mol)  B at equilibrium (%)
CNc1cccc(O)c1                 CNC1=CC(=O)C=CC1              45.8                  43.9                  <1
CNc1cccc(O)c1                 CN=C1C=C(O)C=CC1              98.9                  96.4                  <1
CNc1cccc(O)c1                 CN=C1C=CCC(O)=C1              84.6                  83.4                  <1
CNc1cccc(O)c1                 CN=C1C=CC=C(O)C1              93.2                  92.3                  <1
COC(=O)CNc1cccc(-c2ccccc2)c1  COC(O)=CNc1cccc(-c2ccccc2)c1  107.6                 107.3                 <1
COC(=O)CNc1cccc(-c2ccccc2)c1  COC(O)C=Nc1cccc(-c2ccccc2)c1  91.1                  92.2                  <1
COC(=O)CNc1cccc(C(=O)O)c1     COC(O)=CNc1cccc(C(=O)O)c1     108.9                 108.6                 <1
COC(=O)CNc1cccc(C(=O)O)c1     COC(O)C=Nc1cccc(C(=O)O)c1     94.7                  95.6                  <1
COC(=O)CNc1cccc(C(=O)OC)c1    COC(=O)c1cccc(N=CC(O)OC)c1    93.8                  94.7                  <1
COC(=O)CNc1cccc(C(=O)OC)c1    COC(=O)c1cccc(NC=C(O)OC)c1    107.3                 107.1                 <1
COC(=O)CNc1cccc(C(C)C)c1      COC(O)=CNc1cccc(C(C)C)c1      97.6                  100.5                 <1
COC(=O)CNc1cccc(C(C)C)c1      COC(O)C=Nc1cccc(C(C)C)c1      89.9                  90.7                  <1
COC(=O)CNc1cccc(C(N)=O)c1     COC(O)C=Nc1cccc(C(=N)O)c1     142.4                 144.4                 <1
COC(=O)CNc1cccc(C(N)=O)c1     COC(O)C=Nc1cccc(C(N)=O)c1     94.6                  95.6                  <1
COC(=O)CNc1cccc(C(N)=O)c1     COC(O)=CNc1cccc(C(=N)O)c1     145.7                 149.8                 <1
COC(=O)CNc1cccc(C(N)=O)c1     COC(=O)CNc1cccc(C(=N)O)c1     48.5                  49.6                  <1
COC(=O)CNc1cccc(C2CC2)c1      COC(O)C=Nc1cccc(C2CC2)c1      89.6                  90.3                  <1
COC(=O)CNc1cccc(C2CC2)c1      COC(O)=CNc1cccc(C2CC2)c1      105.0                 104.6                 <1
COC(=O)CNc1cccc(CN)c1         COC(O)=CNc1cccc(CN)c1         107.7                 106.8                 <1
COC(=O)CNc1cccc(CN)c1         COC(O)C=Nc1cccc(CN)c1         90.6                  91.4                  <1
COC(=O)CNc1cccc(CO)c1         COC(O)=CNc1cccc(CO)c1         107.5                 106.6                 <1
COC(=O)CNc1cccc(CO)c1         COC(O)C=Nc1cccc(CO)c1         92.2                  92.9                  <1
COC(=O)CNc1cccc(F)c1          COC(O)=CNc1cccc(F)c1          96.9                  99.5                  <1
COC(=O)CNc1cccc(F)c1          COC(O)C=Nc1cccc(F)c1          94.0                  94.8                  <1
COC(=O)CNc1cccc(N(C)C)c1      COC(O)C=Nc1cccc(N(C)C)c1      88.5                  89.4                  <1
COC(=O)CNc1cccc(N(C)C)c1      COC(O)=CNc1cccc(N(C)C)c1      94.6                  97.3                  <1
COC(=O)CNc1cccc(N)c1          COC(O)C=Nc1cccc(N)c1          90.3                  90.7                  <1
COC(=O)CNc1cccc(N)c1          COC(O)=CNc1cccc(N)c1          95.3                  97.7                  <1